Calculated positions (Å), a molecule relaxed and distorted. Atoms in the order of the SMILES, hydrogens last

C/N=C(/CC#N)C(C)C:

Relaxed:
atom x y z
C1 1.453 1.705 -1.410
N2 0.458 0.694 -1.739
C3 -0.170 0.111 -0.799
C4 -1.214 -0.894 -1.254
C5 -1.012 -2.234 -0.703
N6 -0.846 -3.289 -0.258
C7 0.020 0.352 0.685
C8 -1.274 0.201 1.482
C9 1.112 -0.567 1.246
H10 2.150 1.382 -0.637
H11 0.966 2.621 -1.069
H12 2.016 1.939 -2.308
H13 -1.172 -0.944 -2.340
H14 -2.212 -0.563 -0.961
H15 0.359 1.383 0.795
H16 -1.097 0.480 2.520
H17 -1.629 -0.829 1.479
H18 -2.064 0.844 1.095
H19 1.297 -0.325 2.292
H20 0.808 -1.612 1.188
H21 2.047 -0.458 0.698

2.080 eV higher:
atom x y z
C1 1.477 1.737 -1.443
N2 0.471 0.688 -1.732
C3 -0.199 0.112 -0.840
C4 -1.236 -0.983 -1.292
C5 -1.078 -2.179 -0.716
N6 -0.824 -3.222 -0.197
C7 0.009 0.421 0.697
C8 -1.353 0.211 1.429
C9 1.169 -0.505 1.197
H10 2.221 1.392 -0.631
H11 1.005 2.622 -1.109
H12 2.140 1.973 -2.275
H13 -1.172 -0.955 -2.366
H14 -2.180 -0.516 -0.944
H15 0.336 1.356 0.800
H16 -1.074 0.529 2.461
H17 -1.676 -0.842 1.416
H18 -2.045 0.868 1.155
H19 1.242 -0.340 2.245
H20 0.805 -1.648 1.129
H21 2.007 -0.477 0.787